Conformers (computed, gas phase, atoms numbered as in the SMILES, hydrogens last, machine-learned potential, ±0.1 kcal/mol)

**C#C[C@H](C=C)S/C=C\C#CC**

conformer,shape,ΔE (kcal/mol)
1,C2-C3-C4-C5 -5°; C2-C3-S6-C7 63°; C3-S6-C7-C8 177°,0.00
2,C2-C3-C4-C5 125°; C2-C3-S6-C7 -175°; C3-S6-C7-C8 173°,0.88
3,C2-C3-C4-C5 -6°; C2-C3-S6-C7 -66°; C3-S6-C7-C8 -176°,0.95
4,C2-C3-C4-C5 -131°; C2-C3-S6-C7 57°; C3-S6-C7-C8 169°,1.48
5,C2-C3-C4-C5 121°; C2-C3-S6-C7 54°; C3-S6-C7-C8 166°,1.53

**O=[N+]([O-])CCc1cccc(Br)c1**

conformer,shape,ΔE (kcal/mol)
1,O1-N2-C4-C5 52°; N2-C4-C5-C6 63°; C4-C5-C6-C7 -93°,0.00
2,O1-N2-C4-C5 -51°; N2-C4-C5-C6 -63°; C4-C5-C6-C7 -83°,0.26
3,O1-N2-C4-C5 -90°; N2-C4-C5-C6 180°; C4-C5-C6-C7 -89°,0.56
4,O1-N2-C4-C5 -67°; N2-C4-C5-C6 -180°; C4-C5-C6-C7 -87°,0.63

**N#Cc1ccc(CCc2ccc(C#N)cc2)cc1**

conformer,shape,ΔE (kcal/mol)
1,C5-C6-C7-C8 -83°; C6-C7-C8-C9 -63°; C7-C8-C9-C10 -83°,0.00
2,C5-C6-C7-C8 97°; C6-C7-C8-C9 -62°; C7-C8-C9-C10 -80°,0.00
3,C5-C6-C7-C8 89°; C6-C7-C8-C9 180°; C7-C8-C9-C10 -89°,0.93